# Calculated conformers of CO[C@]1(C)[C@H](C(=O)Nc2nnn[nH]2)C[C@@H](C(=O)O)[C@H]1P(C)C (isolated molecules, atoms numbered as in the SMILES, hydrogens last, ±0.1 kcal/mol)

conformer,shape,ΔE (kcal/mol)
1,C1-O2-C3-C4 37°; C3-C5-C6-O7 -79°; C5-C6-N8-C9 -176°; C6-N8-C9-N10 177°; C14-C15-C16-O17 31°; hydrogen bond N13-H···O7 2.11 Å,0.00
2,C1-O2-C3-C4 38°; C3-C5-C6-O7 134°; C5-C6-N8-C9 178°; C6-N8-C9-N10 -170°; C14-C15-C16-O17 -142°; hydrogen bond N8-H···O2 2.02 Å; hydrogen bond N13-H···O7 2.13 Å,0.22
3,C1-O2-C3-C4 -61°; C3-C5-C6-O7 153°; C5-C6-N8-C9 -179°; C6-N8-C9-N10 -178°; C14-C15-C16-O17 -177°; hydrogen bond N8-H···O2 1.83 Å; hydrogen bond N13-H···O7 2.12 Å,0.69
4,C1-O2-C3-C4 -54°; C3-C5-C6-O7 149°; C5-C6-N8-C9 -178°; C6-N8-C9-N10 -178°; C14-C15-C16-O17 78°; hydrogen bond N8-H···O2 1.84 Å; hydrogen bond N13-H···O7 2.12 Å,1.81
5,C1-O2-C3-C4 35°; C3-C5-C6-O7 -83°; C5-C6-N8-C9 -174°; C6-N8-C9-N10 176°; C14-C15-C16-O17 -137°; hydrogen bond N13-H···O7 2.12 Å,1.92